Calculated electron affinities of radicals (gas phase, 298.15 K, from a machine-learned potential, ±2 kJ/mol)

| radical | anion | electron affinity (kJ/mol) |
| --- | --- | --- |
| COc1ccc(CSCC[NH])cc1 | COc1ccc(CSCC[NH-])cc1 | 109 |
| COc1ccc(CSCc2ccc([NH])cc2)cc1 | COc1ccc(CSCc2ccc([NH-])cc2)cc1 | 177 |
| [CH2]C(=O)OCSCOC | [CH2-]C(=O)OCSCOC | 203 |
| COCS[CH]C(=O)O | COCS[CH-]C(=O)O | 206 |
| COc1ccc(CSCC[O])cc1 | COc1ccc(CSCC[O-])cc1 | 235 |
| COCSCC([O])=O | COCSCC(=O)[O-] | 351 |